Acidities, computed (isolated molecules, 298.15 K, from a machine-learned potential, ±2 kJ/mol)

CN(C)CC(=O)N=Cc1ccc(N)cc1:

ion formed: atom; deprotonation enthalpy (kJ/mol)
CN(C)CC(=O)N=Cc1ccc([NH-])cc1: N; 1425.7
CN(C)[CH-]C(=O)N=Cc1ccc(N)cc1: C; 1494.5

COC(=O)C=NC(=O)C[SiH3]:

COC(=O)C=NC(=O)[CH-][SiH3]: C; 1438.1

COC(=O)C=NC(C)=O:

[CH2-]C(=O)N=CC(=O)OC: C; 1483.7

COC(=O)CC(=O)N=CC=O:

COC(=O)[CH-]C(=O)N=CC=O: C; 1396.6

COC=NC(=O)Cc1ccc(C#N)cc1:

COC=NC(=O)[CH-]c1ccc(C#N)cc1: C; 1396.2

COC=NC(C)=O:

[CH2-]C(=O)N=COC: C; 1525.2

COCC(=O)N=Cc1ccc(N)cc1:

COCC(=O)N=Cc1ccc([NH-])cc1: N; 1423.1
CO[CH-]C(=O)N=Cc1ccc(N)cc1: C; 1496.5

COCCC(=O)N=CB(O)O:

COCCC(=O)N=CB([O-])O: O; 1448.9
COC[CH-]C(=O)N=CB(O)O: C; 1463.0

COCCC(=O)N=CCC#N:

COCCC(=O)N=C[CH-]C#N: C; 1351.1
COC[CH-]C(=O)N=CCC#N: C; 1469.1

COCCC(=O)N=CNC(C)=O:

COCCC(=O)N=C[N-]C(C)=O: N; 1413.9
[CH2-]C(=O)NC=NC(=O)CCOC: C; 1472.7
COC[CH-]C(=O)N=CNC(C)=O: C; 1473.2

COCCC(=O)N=COC(C)=O:

[CH2-]C(=O)OC=NC(=O)CCOC: C; 1456.5
COC[CH-]C(=O)N=COC(C)=O: C; 1473.7